Calculated geometry and vibrations (gas phase, Å, at the energy minimum)

C#CC[C@@H]1C=C(Cc2ccccc2)C1, C14H14

Harmonic vibrations (cm^-1): 8, 24, 52, 64, 117, 146, 211, 270, 322, 341, 363, 369, 410, 437, 486, 521, 592, 628, 641, 646, 686, 711, 776, 795, 826, 846, 858, 897, 918, 929, 938, 968, 987, 1004, 1009, 1018, 1020, 1050, 1072, 1099, 1137, 1154, 1173, 1195, 1198, 1219, 1226, 1229, 1250, 1299, 1320, 1336, 1343, 1364, 1374, 1477, 1478, 1480, 1489, 1532, 1634, 1653, 1678, 2172, 3034, 3034, 3044, 3060, 3082, 3085, 3098, 3170, 3171, 3186, 3195, 3196, 3207, 3465
Zero-point energy: 146.5 kcal/mol
Entropy at 298.15 K (vibrations below 60 cm^-1 counted as 60): 475.5 J/(mol K)
Rotational constants (GHz): 1.475, 0.326, 0.303

28
C14H14
H -0.6421 -4.1824 -2.6023
H -1.3176 -1.9002 -3.2858
C -0.5084 -2.0375 -2.5824
H -0.1521 0.0662 -2.3535
C 0.3690 0.2419 1.7089
C -1.8020 1.6688 1.7906
H 2.1269 0.8405 -1.3496
C -0.2788 1.6563 1.8537
H 0.4816 2.9050 -0.0236
H 2.8124 -0.1825 -0.0903
C -2.7328 4.1552 1.5383
H -0.3470 -0.5689 1.5646
C -0.1288 -3.3210 -2.1994
C 1.5737 -2.3762 -0.7798
H -3.0963 5.1472 1.4384
H 2.3863 -2.5106 -0.0774
H 1.0656 -0.0310 2.5023
H -2.1260 1.0661 0.9391
H 1.2148 -4.4806 -0.9932
C 0.9987 0.7851 0.4410
H -2.2145 1.2083 2.6903
C -2.3332 3.0234 1.6528
H 0.0626 2.2102 2.7293
C 0.1509 -0.9316 -2.0618
C 1.2018 -1.0889 -1.1573
C 0.9134 -3.4877 -1.2962
C 0.4443 2.0006 0.5683
C 1.8776 0.1243 -0.5649

Cl[C@@H]1CC[C@H](C2CCC2)C1, C9H15Cl

Harmonic vibrations (cm^-1): 41, 72, 129, 139, 188, 309, 316, 351, 356, 424, 582, 630, 654, 750, 766, 789, 848, 884, 912, 920, 938, 940, 959, 977, 995, 1013, 1042, 1053, 1114, 1123, 1132, 1181, 1202, 1219, 1228, 1255, 1258, 1265, 1268, 1280, 1291, 1297, 1312, 1324, 1336, 1353, 1359, 1412, 1479, 1482, 1490, 1490, 1504, 1517, 3022, 3036, 3043, 3046, 3049, 3054, 3056, 3068, 3109, 3110, 3111, 3113, 3120, 3128, 3130
Zero-point energy: 140.6 kcal/mol
Entropy at 298.15 K (vibrations below 60 cm^-1 counted as 60): 409.8 J/(mol K)
Rotational constants (GHz): 2.066, 0.672, 0.619

25
C9H15Cl
H -0.3968 -1.7890 2.7730
H -1.3898 1.6160 -3.3828
H 0.3694 1.4067 -3.3279
C -0.4353 1.8147 -1.3354
H -0.5611 0.8889 2.3757
H -0.8963 -2.2910 0.4408
H 0.2389 2.6500 -1.1575
C 0.0141 0.4035 -0.8912
H 1.0980 -2.5791 2.2558
C -0.4400 -0.1326 0.4482
H 0.7410 -1.8825 -0.0508
H -1.6795 -0.4337 -1.9811
H -1.4170 2.0520 -0.9217
C -0.5581 1.2681 -2.7749
H -0.1450 -0.9659 -2.6995
H 0.7211 1.5210 1.3497
H -1.5264 -0.0199 0.4997
C -0.6429 -0.1526 -2.1757
Cl 2.7437 -0.3908 1.4964
C 1.1330 -0.3935 2.3108
H 1.1017 0.3225 -0.9666
C 0.2014 0.6114 1.6454
C 0.4445 -1.7282 2.0775
H 1.3441 -0.1755 3.3529
C -0.0624 -1.6205 0.6392